Bond lengths and angles of C/C=C(/O)CCO (calculated, gas phase, atoms numbered as in the SMILES, hydrogens last)

bond	length (Å)
C1-C2	1.496
C2=C3	1.336
C3-O4	1.372
C3-C5	1.500
C5-C6	1.519
C6-O7	1.432

angle	value (degrees)
C1-C2-C3	127.3
C2-C3-O4	118.4
C2-C3-C5	126.6
O4-C3-C5	115.0
C3-C5-C6	113.2
C5-C6-O7	107.8